# Bond dissociation enthalpies, calculated (isolated molecules, 298.15 K, ±0.018 eV)

## Oc1cncs1

bond,radicals formed,bond dissociation enthalpy (eV)
O-H,[O]c1cncs1 + [H],3.154
C-O,[OH] + [c]1cncs1,4.790
C-H,Oc1cn[c]s1 + [H],4.800
C-H,Oc1[c]ncs1 + [H],4.980

## Sc1cncs1

bond,radicals formed,bond dissociation enthalpy (eV)
S-H,[S]c1cncs1 + [H],3.289
C-S,[SH] + [c]1cncs1,4.001
C-H,Sc1cn[c]s1 + [H],4.788
C-H,Sc1[c]ncs1 + [H],4.997

## [SiH3]c1cncs1

bond,radicals formed,bond dissociation enthalpy (eV)
Si-H,[SiH2]c1cncs1 + [H],3.933
C-Si,[SiH3] + [c]1cncs1,4.672
C-H,[SiH3]c1cn[c]s1 + [H],4.845
C-H,[SiH3]c1[c]ncs1 + [H],4.947

## c1cc(-c2cncs2)ccn1

bond,radicals formed,bond dissociation enthalpy (eV)
C-H,[c]1cc(-c2cncs2)ccn1 + [H],4.666
C-H,[c]1ncc(-c2ccncc2)s1 + [H],4.828
C-H,[c]1cnccc1-c1cncs1 + [H],4.903
C-H,[c]1ncsc1-c1ccncc1 + [H],4.930
C-C,[c]1ccncc1 + [c]1cncs1,5.332